## Calculated bonds broken and formed (isolated molecules, 298.15 K, bond dissociation enthalpies in kJ/mol, machine-learned potential, ±2 kJ/mol)

O=C1OCCC1CCO + hydrogen chloride (Cl) -> OCCl + CC1CCOC1=O; broken C-C in O=C1OCCC1CCO 371.1, Cl-H in hydrogen chloride (Cl) 431.1; formed C-Cl in OCCl 348.1, C-H in CC1CCOC1=O 428.1; ΔH 802.2 - 776.2 = 26.0 kJ/mol

CCCSCOC(C)=O + methane (C) -> CCCCSCOC(C)=O + hydrogen ([H][H]); broken C-H in CCCSCOC(C)=O 425.4, C-H in methane (C) 438.0; formed C-C in CCCCSCOC(C)=O 367.9, H-H in hydrogen ([H][H]) 435.4; ΔH 863.4 - 803.3 = 60.1 kJ/mol

NCNc1cccc(C2CC2)c1 + chlorine (ClCl) -> hydrogen chloride (Cl) + NCNc1cccc(C2CC2)c1Cl; broken H-C in NCNc1cccc(C2CC2)c1 467.0, Cl-Cl in chlorine (ClCl) 242.0; formed H-Cl in hydrogen chloride (Cl) 431.1, C-Cl in NCNc1cccc(C2CC2)c1Cl 404.8; ΔH 709.0 - 835.9 = -126.9 kJ/mol